Proton affinities (computed, gas phase, 298.15 K, from a machine-learned potential, ±0.02 eV)

OC1CCCC(S)O1

ion formed,atom,proton affinity (eV)
OC1CCCC(S)[OH+]1,O,8.611
OC1CCCC([SH2+])O1,S,8.593
[OH2+]C1CCCC(S)O1,O,8.057

OC1CCCC(c2ccccc2)O1

ion formed,atom,proton affinity (eV)
OC1CCCC(c2ccccc2)[OH+]1,O,8.867

OC1CCCCO1

ion formed,atom,proton affinity (eV)
OC1CCCC[OH+]1,O,8.623

OCC1CCCC(Br)O1

ion formed,atom,proton affinity (eV)
OCC1CCCC(Br)[OH+]1,O,8.539
[OH2+]CC1CCCC(Br)O1,O,8.378

OCC1CCCC(C(F)(F)F)O1

ion formed,atom,proton affinity (eV)
OCC1CCCC(C(F)(F)F)[OH+]1,O,8.498
[OH2+]CC1CCCC(C(F)(F)F)O1,O,8.366

OCC1CCCC(CO)O1

ion formed,atom,proton affinity (eV)
OCC1CCCC(CO)[OH+]1,O,9.126

OCC1CCCC(Cc2ccccc2)O1

ion formed,atom,proton affinity (eV)
OCC1CCCC(Cc2ccccc2)[OH+]1,O,9.103

OCC1CCCC(Cl)O1

ion formed,atom,proton affinity (eV)
OCC1CCCC(Cl)[OH+]1,O,8.523
[OH2+]CC1CCCC(Cl)O1,O,8.391

OCC1CCCC(c2ccccc2)O1

ion formed,atom,proton affinity (eV)
OCC1CCCC(c2ccccc2)[OH+]1,O,9.107

SC1CCCC(Br)O1

ion formed,atom,proton affinity (eV)
[SH2+]C1CCCC(Br)O1,S,8.342
SC1CCCC(Br)[OH+]1,O,8.278

SC1CCCC(Cc2ccccc2)O1

ion formed,atom,proton affinity (eV)
SC1CCCC(Cc2ccccc2)[OH+]1,O,9.018
[SH2+]C1CCCC(Cc2ccccc2)O1,S,8.445

SC1CCCC(Cl)O1

ion formed,atom,proton affinity (eV)
SC1CCCC(Cl)[OH+]1,O,8.299
[SH2+]C1CCCC(Cl)O1,S,8.141